Bond dissociation enthalpies (calculated, gas phase, 298.15 K, from a machine-learned potential, ±0.5 kcal/mol)

C=CC1CCc2[nH]cnc2CC1C=C:

bond: radicals formed, bond dissociation enthalpy (kcal/mol)
- C-H: C=C[C]1CCc2[nH]cnc2CC1C=C + [H], 81.9
- C-H: C=C[C]1Cc2nc[nH]c2CCC1C=C + [H], 83.9
- C-H: C=CC1C[CH]c2[nH]cnc2CC1C=C + [H], 85.3
- C-H: C=CC1[CH]c2nc[nH]c2CCC1C=C + [H], 88.6
- N-H: C=CC1CCC2=C(CC1C=C)N=C[N]2 + [H], 89.5
- C-C: [CH]=C + C=CC1[CH]CCc2[nH]cnc2C1, 97.7
- C-C: C=CC1[CH]Cc2nc[nH]c2CC1 + [CH]=C, 98.7
- C-H: C=CC1[CH]Cc2[nH]cnc2CC1C=C + [H], 98.9
- C-H: C=[C]C1CCc2[nH]cnc2CC1C=C + [H], 107.3
- C-H: C=[C]C1Cc2nc[nH]c2CCC1C=C + [H], 107.5
- C-H: [CH]=CC1CCc2[nH]cnc2CC1C=C + [H], 110.6
- C-H: [CH]=CC1Cc2nc[nH]c2CCC1C=C + [H], 110.8
- C-H: C=CC1CCc2[nH][c]nc2CC1C=C + [H], 116.4

CC(C[N+](=O)[O-])C(=O)O:

- C-N: [CH2]C(C)C(=O)O + O=[N+][O-], 61.4
- C-C: C[CH]C(=O)O + [CH2][N+](=O)[O-], 82.1
- C-C: [CH3] + O=C(O)[CH]C[N+](=O)[O-], 85.7
- C-C: C[CH]C[N+](=O)[O-] + O=[C]O, 90.0
- C-H: C[C](C[N+](=O)[O-])C(=O)O + [H], 91.8
- C-H: CC([CH][N+](=O)[O-])C(=O)O + [H], 97.7
- C-H: [CH2]C(C[N+](=O)[O-])C(=O)O + [H], 102.2
- C-O: CC([C]=O)C[N+](=O)[O-] + [OH], 109.7
- O-H: CC(C[N+](=O)[O-])C([O])=O + [H], 110.8

CS(=O)(=O)CCCCCC(=O)O:

- C-S: [CH3] + O=C(O)CCCCC[S](=O)=O, 71.6
- C-S: C[S](=O)=O + [CH2]CCCCC(=O)O, 72.5
- C-C: [CH2]CCCS(C)(=O)=O + [CH2]C(=O)O, 86.5
- C-C: [CH2]CS(C)(=O)=O + [CH2]CCC(=O)O, 88.8
- C-C: [CH2]CCS(C)(=O)=O + [CH2]CC(=O)O, 89.9
- C-C: [CH2]S(C)(=O)=O + [CH2]CCCC(=O)O, 92.8
- C-C: [CH2]CCCCS(C)(=O)=O + O=[C]O, 93.5
- C-H: CS(=O)(=O)CCCC[CH]C(=O)O + [H], 94.4
- C-H: CS(=O)(=O)C[CH]CCCC(=O)O + [H], 96.3
- C-H: CS(=O)(=O)CCC[CH]CC(=O)O + [H], 97.0
- C-H: CS(=O)(=O)CC[CH]CCC(=O)O + [H], 97.1
- C-H: CS(=O)(=O)[CH]CCCCC(=O)O + [H], 100.1
- C-H: [CH2]S(=O)(=O)CCCCCC(=O)O + [H], 104.0
- C-O: CS(=O)(=O)CCCCC[C]=O + [OH], 109.6
- O-H: CS(=O)(=O)CCCCCC([O])=O + [H], 110.1